Relaxed molecules, calculated positions (Å). Atoms in the order of the SMILES, hydrogens last

{"atoms": ["C", "C", "O", "C", "C", "Br", "C", "C", "N", "H", "H", "H", "H", "H", "H", "H", "H"],
 "positions": [[-0.264, -1.63, 1.964], [-0.393, -0.325, 1.23], [-0.284, 0.747, 1.786], [-0.675, -0.423, -0.257], [-0.599, 0.919, -0.956], [-1.229, 0.711, -2.791], [0.797, 1.535, -0.964], [1.808, 0.608, -1.47], [2.592, -0.157, -1.839], [-0.21, -1.449, 3.033], [0.642, -2.138, 1.632], [-1.105, -2.285, 1.733], [0.017, -1.134, -0.715], [-1.673, -0.849, -0.376], [-1.283, 1.628, -0.499], [0.805, 2.439, -1.569], [1.055, 1.804, 0.06]]}

Bonds of each atom but hydrogen, with their lengths:
C1: C2 1.503, H10 1.086, H11 1.090, H12 1.091
C2: C1 1.503, O3 1.213, C4 1.517
O3: C2 1.213
C4: C2 1.517, C5 1.515, H13 1.093, H14 1.092
C5: C4 1.515, Br6 1.951, C7 1.526, H15 1.086
Br6: C5 1.951
C7: C5 1.526, C8 1.462, H16 1.088, H17 1.090
C8: C7 1.462, N9 1.156
N9: C8 1.156

Double bond: C2=O3
Triple bond: C8#N9

SMILES: CC(=O)C[C@H](Br)CC#N

{"atoms": ["C", "O", "C", "C", "O", "C", "C", "C", "O", "C", "N", "O", "H", "H", "H", "H", "H", "H", "H", "H", "H", "H", "H"],
 "positions": [[0.677, 1.134, 4.15], [0.177, 0.127, 3.297], [-0.065, 0.613, 1.995], [-0.469, -0.585, 1.154], [0.547, -1.56, 1.17], [-0.756, -0.167, -0.246], [-0.107, -0.625, -1.32], [-0.486, -0.14, -2.656], [-1.367, 0.671, -2.877], [0.312, -0.719, -3.835], [-0.107, -0.247, -5.024], [1.216, -1.513, -3.666], [-0.042, 1.952, 4.25], [0.843, 0.682, 5.123], [1.62, 1.537, 3.771], [0.843, 1.064, 1.579], [-0.863, 1.364, 2.004], [-1.393, -0.992, 1.586], [0.806, -1.66, 2.09], [-1.551, 0.559, -0.384], [0.686, -1.353, -1.247], [0.344, -0.554, -5.864], [-0.862, 0.413, -5.044]]}

Bonds of each atom but hydrogen, with their lengths:
C1: O2 1.411, H13 1.094, H14 1.086, H15 1.093
O2: C1 1.411, C3 1.411
C3: O2 1.411, C4 1.518, H16 1.096, H17 1.096
C4: C3 1.518, O5 1.408, C6 1.489, H18 1.098
O5: C4 1.408, H19 0.961
C6: C4 1.489, C7 1.336, H20 1.085
C7: C6 1.336, C8 1.471, H21 1.079
C8: C7 1.471, O9 1.218, C10 1.537
O9: C8 1.218
C10: C8 1.537, N11 1.346, O12 1.215
N11: C10 1.346, H22 1.002, H23 1.003
O12: C10 1.215

Double bonds: C6=C7, C8=O9, C10=O12

SMILES: COC[C@H](O)/C=C/C(=O)C(N)=O

{"atoms": ["O", "P", "O", "O", "O", "C", "C", "C", "C", "C", "F", "F", "F", "H", "H", "H", "H", "H", "H", "H", "H", "H", "H"],
 "positions": [[-1.252, -0.01, 1.984], [-1.897, 0.71, 0.889], [-2.525, -0.236, -0.211], [-3.105, 1.655, 1.236], [-0.977, 1.719, 0.119], [0.419, 1.861, 0.452], [1.275, 1.358, -0.692], [0.977, -0.078, -1.107], [1.236, -1.093, 0.002], [0.77, -2.468, -0.375], [1.328, -2.911, -1.506], [1.031, -3.365, 0.575], [-0.571, -2.499, -0.577], [-2.065, -1.082, -0.248], [-3.824, 1.189, 1.67], [0.587, 2.923, 0.618], [0.614, 1.325, 1.379], [2.321, 1.461, -0.39], [1.128, 2.009, -1.555], [-0.063, -0.137, -1.431], [1.584, -0.331, -1.976], [2.301, -1.167, 0.224], [0.71, -0.838, 0.922]]}

Bonds of each atom but hydrogen, with their lengths:
O1: P2 1.461
P2: O1 1.461, O3 1.581, O4 1.572, O5 1.568
O3: P2 1.581, H14 0.964
O4: P2 1.572, H15 0.960
O5: P2 1.568, C6 1.442
C6: O5 1.442, C7 1.515, H16 1.088, H17 1.088
C7: C6 1.515, C8 1.524, H18 1.094, H19 1.091
C8: C7 1.524, C9 1.526, H20 1.091, H21 1.090
C9: C8 1.526, C10 1.500, H22 1.090, H23 1.090
C10: C9 1.500, F11 1.337, F12 1.332, F13 1.356
F11: C10 1.337
F12: C10 1.332
F13: C10 1.356

Double bond: O1=P2

SMILES: O=P(O)(O)OCCCCC(F)(F)F

{"atoms": ["O", "C", "N", "C", "O", "C", "C", "F", "F", "C", "Br", "H", "H", "H", "H"],
 "positions": [[0.228, -1.727, -2.529], [0.274, -1.15, -1.479], [1.195, -1.363, -0.467], [1.093, -0.478, 0.597], [1.691, -0.556, 1.633], [0.117, 0.606, 0.147], [-0.664, 1.248, 1.271], [0.173, 2.005, 2.012], [-1.59, 2.08, 0.73], [-0.669, -0.065, -0.972], [-2.245, -1.01, -0.325], [1.854, -2.123, -0.48], [0.722, 1.401, -0.3], [-1.17, 0.542, 1.924], [-1.009, 0.592, -1.761]]}

Bonds of each atom but hydrogen, with their lengths:
O1: C2 1.199
C2: O1 1.199, N3 1.385, C10 1.524
N3: C2 1.385, C4 1.388, H12 1.006
C4: N3 1.388, O5 1.199, C6 1.526
O5: C4 1.199
C6: C4 1.526, C7 1.512, C10 1.523, H13 1.094
C7: C6 1.512, F8 1.350, F9 1.357, H14 1.087
F8: C7 1.350
F9: C7 1.357
C10: C2 1.524, C6 1.523, Br11 1.948, H15 1.082
Br11: C10 1.948

Double bonds: O1=C2, C4=O5

SMILES: O=C1NC(=O)[C@H](C(F)F)[C@@H]1Br

{"atoms": ["C", "C", "C", "C", "O", "C", "N", "C", "C", "O", "C", "H", "H", "H", "H", "H", "H", "H", "H", "H", "H", "H", "H", "H", "H", "H"],
 "positions": [[2.935, -0.47, 0.373], [1.739, -0.894, 0.777], [0.526, -0.017, 0.884], [0.338, 0.369, 2.353], [-0.877, 1.045, 2.597], [-0.897, 2.352, 2.058], [-0.675, -0.703, 0.458], [-0.938, -0.806, -0.92], [-0.054, -0.565, -1.898], [-0.272, -0.72, -3.239], [-1.573, -1.116, -3.604], [3.086, 0.55, 0.04], [3.79, -1.128, 0.357], [1.595, -1.922, 1.093], [0.7, 0.893, 0.288], [1.19, 0.976, 2.674], [0.301, -0.537, 2.956], [-1.808, 2.826, 2.408], [-0.898, 2.343, 0.966], [-0.035, 2.928, 2.406], [-1.474, -0.347, 0.962], [-1.935, -1.156, -1.142], [0.96, -0.251, -1.709], [-1.587, -1.167, -4.687], [-2.316, -0.389, -3.262], [-1.819, -2.096, -3.189]]}

Bonds of each atom but hydrogen, with their lengths:
C1: C2 1.332, H12 1.084, H13 1.079
C2: C1 1.332, C3 1.501, H14 1.085
C3: C2 1.501, C4 1.530, N7 1.447, H15 1.102
C4: C3 1.530, O5 1.412, H16 1.094, H17 1.089
O5: C4 1.412, C6 1.414
C6: O5 1.414, H18 1.085, H19 1.092, H20 1.094
N7: C3 1.447, C8 1.407, H21 1.010
C8: N7 1.407, C9 1.340, H22 1.080
C9: C8 1.340, O10 1.367, H23 1.078
O10: C9 1.367, C11 1.408
C11: O10 1.408, H24 1.084, H25 1.094, H26 1.092

Double bonds: C1=C2, C8=C9

SMILES: C=C[C@H](COC)N/C=C/OC

{"atoms": ["C", "O", "C", "O", "C", "O", "C", "C", "C", "O", "C", "C", "C", "O", "H", "H", "H", "H", "H", "H", "H", "H", "H", "H", "H", "H"],
 "positions": [[5.074, -0.188, -0.807], [3.687, -0.532, -0.686], [2.864, 0.507, -0.726], [3.201, 1.659, -0.843], [1.394, 0.075, -0.591], [1.121, -1.081, -0.34], [0.419, 1.155, -0.785], [-0.897, 0.94, -0.949], [-1.611, -0.386, -0.966], [-2.796, -0.297, -1.734], [-1.898, -0.9, 0.444], [-2.828, -0.015, 1.237], [-3.015, -0.362, 2.687], [-3.404, 0.929, 0.727], [5.611, -1.127, -0.741], [5.257, 0.296, -1.761], [5.366, 0.482, -0.004], [0.817, 2.156, -0.841], [-1.536, 1.798, -1.112], [-0.982, -1.123, -1.46], [-3.384, 0.295, -1.25], [-0.965, -1.039, 0.994], [-2.364, -1.887, 0.372], [-2.084, -0.176, 3.222], [-3.241, -1.422, 2.796], [-3.81, 0.241, 3.115]]}

Bonds of each atom but hydrogen, with their lengths:
C1: O2 1.434, H15 1.084, H16 1.085, H17 1.086
O2: C1 1.434, C3 1.326
C3: O2 1.326, O4 1.206, C5 1.538
O4: C3 1.206
C5: C3 1.538, O6 1.214, C7 1.468
O6: C5 1.214
C7: C5 1.468, C8 1.343, H18 1.079
C8: C7 1.343, C9 1.506, H19 1.082
C9: C8 1.506, O10 1.415, C11 1.528, H20 1.088
O10: C9 1.415, H21 0.965
C11: C9 1.528, C12 1.509, H22 1.092, H23 1.094
C12: C11 1.509, C13 1.503, O14 1.218
C13: C12 1.503, H24 1.090, H25 1.089, H26 1.086
O14: C12 1.218

Double bonds: C3=O4, C5=O6, C7=C8, C12=O14

SMILES: COC(=O)C(=O)/C=C\[C@H](O)CC(C)=O